Conformers, calculated (isolated molecules, atoms numbered as in the SMILES, hydrogens last, machine-learned potential, ±0.4 kJ/mol)

CC(=O)/C=C\[C@@H](O)c1cccs1

conformer: shape | energy above the lowest (kJ/mol)
- 1: C1-C2-C4-C5 158°; C4-C5-C6-O7 74°; C5-C6-O7-H19 -71°; C5-C6-C8-C9 -122°; hydrogen bond O7-H···O3 1.98 Å | 0.0
- 2: C1-C2-C4-C5 -170°; C4-C5-C6-O7 148°; C5-C6-O7-H19 175°; C5-C6-C8-C9 98° | 0.5
- 3: C1-C2-C4-C5 -173°; C4-C5-C6-O7 150°; C5-C6-O7-H19 174°; C5-C6-C8-C9 103° | 0.5
- 4: C1-C2-C4-C5 172°; C4-C5-C6-O7 -32°; C5-C6-O7-H19 56°; C5-C6-C8-C9 117°; hydrogen bond O7-H···O3 1.78 Å | 2.9
- 5: C1-C2-C4-C5 -164°; C4-C5-C6-O7 -52°; C5-C6-O7-H19 57°; C5-C6-C8-C9 -124°; hydrogen bond O7-H···O3 1.78 Å | 4.2

Cc1cccc2ccc(S)cc12

conformer: shape; energy above the lowest (kJ/mol)
- 1: C8-C9-S10-H21 180°; 0.0
- 2: C8-C9-S10-H21 -24°; 0.3

COC(=O)CN=C=O

conformer: shape | energy above the lowest (kJ/mol)
- 1: C1-O2-C3-O4 0°; O2-C3-C5-N6 179°; C3-C5-N6-C7 1° | 0.0
- 2: C1-O2-C3-O4 0°; O2-C3-C5-N6 -4°; C3-C5-N6-C7 8° | 6.2
- 3: C1-O2-C3-O4 0°; O2-C3-C5-N6 -180°; C3-C5-N6-C7 180° | 13.1

C=C(C)CSCN(C)C

- 1: C1-C2-C4-S5 107°; C2-C4-S5-C6 -66°; C4-S5-C6-N7 -62°; S5-C6-N7-C8 166° | 0.0
- 2: C1-C2-C4-S5 112°; C2-C4-S5-C6 -65°; C4-S5-C6-N7 -96°; S5-C6-N7-C8 62° | 1.5
- 3: C1-C2-C4-S5 112°; C2-C4-S5-C6 -70°; C4-S5-C6-N7 125°; S5-C6-N7-C8 -66° | 4.7
- 4: C1-C2-C4-S5 112°; C2-C4-S5-C6 -69°; C4-S5-C6-N7 -174°; S5-C6-N7-C8 64° | 8.5
- 5: C1-C2-C4-S5 -119°; C2-C4-S5-C6 55°; C4-S5-C6-N7 -87°; S5-C6-N7-C8 -72° | 8.7

CNC(=O)[C@@H](CCl)[N+](=O)[O-]

- 1: C1-N2-C3-O4 -3°; N2-C3-C5-C6 -172°; C3-C5-C6-Cl7 -172°; C3-C5-N8-O9 -94°; hydrogen bond N2-H···O10 2.18 Å | 0.0
- 2: C1-N2-C3-O4 2°; N2-C3-C5-C6 -92°; C3-C5-C6-Cl7 -173°; C3-C5-N8-O9 110°; hydrogen bond N2-H···O10 2.07 Å | 1.8
- 3: C1-N2-C3-O4 -6°; N2-C3-C5-C6 165°; C3-C5-C6-Cl7 -77°; C3-C5-N8-O9 -102° | 5.7
- 4: C1-N2-C3-O4 7°; N2-C3-C5-C6 -57°; C3-C5-C6-Cl7 75°; C3-C5-N8-O9 -12° | 14.9

CO[P@@](=O)(O)OCCCO

- 1: C1-O2-P3-O4 -45°; O2-P3-O5-H14 -148°; O2-P3-O6-C7 76°; P3-O6-C7-C8 115°; O6-C7-C8-C9 -62°; hydrogen bond O10-H···O4 1.91 Å | 0.0
- 2: C1-O2-P3-O4 179°; O2-P3-O5-H14 -104°; O2-P3-O6-C7 179°; P3-O6-C7-C8 -111°; O6-C7-C8-C9 76°; hydrogen bond O10-H···O4 1.89 Å | 11.8